## Calculated electron affinities of radicals (isolated molecules, 298.15 K, from a machine-learned potential, ±2 kJ/mol)

radical	anion	electron affinity (kJ/mol)
N[C](C(=O)O)C(=O)NCS	N[C-](C(=O)O)C(=O)NCS	243
NC(C([O])=O)C(=O)NCS	NC(C(=O)[O-])C(=O)NCS	419
NC(C(=O)O)C(=O)[N]CS	NC(C(=O)O)C(=O)[N-]CS	392
NC(C(=O)O)C(=O)NC[S]	NC(C(=O)O)C(=O)NC[S-]	276